A distorted molecule: computed positions (Å) and forces (eV/Å, ±0.009); atoms in the order of the SMILES, hydrogens last

## COCC/C(=N/O)c1ccc(F)cc1

Energy above the relaxed shape: 2.18 eV

C1: at (-1.17, 2.06, 2.23); force (1.35, 3.39, 2.99)
O2: at (-1.17, 0.75, 2.20); force (-3.08, -4.00, -6.76)
C3: at (-1.93, 0.66, 0.54); force (0.61, -1.46, 1.33)
C4: at (-1.97, -0.80, 0.12); force (0.18, 0.14, 0.52)
C5: at (-0.60, -1.42, 0.14); force (0.09, -0.08, -0.04)
N6: at (-0.49, -2.50, 0.82); force (-0.01, 0.01, -0.02)
O7: at (0.81, -3.02, 0.77); force (-0.05, 0.02, 0.02)
C8: at (0.50, -0.74, -0.58); force (-0.01, 0.02, -0.02)
C9: at (1.64, -0.31, 0.11); force (-0.02, -0.02, 0.03)
C10: at (2.65, 0.37, -0.55); force (0.04, 0.02, 0.01)
C11: at (2.50, 0.62, -1.91); force (0.02, 0.01, -0.04)
F12: at (3.48, 1.28, -2.56); force (-0.03, -0.02, 0.03)
C13: at (1.39, 0.21, -2.62); force (-0.01, 0.01, 0.00)
C14: at (0.38, -0.47, -1.94); force (0.00, 0.00, 0.00)
H15: at (-2.12, 2.60, 2.28); force (-0.22, -0.22, -0.15)
H16: at (-0.50, 2.60, 1.54); force (0.05, -0.19, -0.25)
H17: at (-0.72, 2.04, 3.22); force (0.35, 2.19, 0.78)
H18: at (-2.95, 1.07, 0.56); force (0.36, 0.05, 0.82)
H19: at (-1.35, 1.24, -0.17); force (0.43, 0.08, 0.84)
H20: at (-2.39, -0.86, -0.89); force (-0.02, 0.06, -0.05)
H21: at (-2.62, -1.37, 0.78); force (-0.02, -0.02, -0.04)
H22: at (0.72, -3.82, 1.30); force (0.01, 0.01, 0.00)
H23: at (1.73, -0.52, 1.17); force (0.00, 0.01, -0.01)
H24: at (3.53, 0.72, -0.04); force (-0.02, -0.01, -0.01)
H25: at (1.32, 0.42, -3.68); force (0.00, 0.00, 0.00)
H26: at (-0.49, -0.79, -2.48); force (-0.01, -0.01, -0.01)